Electron affinities of radicals (computed, gas phase, 298.15 K, from a machine-learned potential, ±3 kJ/mol)

| radical | anion | electron affinity (kJ/mol) |
| --- | --- | --- |
| NCC[N]C(=O)C(CC=O)Cc1ccccc1 | NCC[N-]C(=O)C(CC=O)Cc1ccccc1 | 300.5 |
| NCCNC(=O)[C](CC=O)Cc1ccccc1 | NCCNC(=O)[C-](CC=O)Cc1ccccc1 | 174.6 |
| NCCNC(=O)C([CH]C=O)Cc1ccccc1 | NCCNC(=O)C([CH-]C=O)Cc1ccccc1 | 252.7 |